Interaction energies, calculated (gas phase, molecules kept rigid in the shapes that they have in contact, zero with the same shapes far apart, from a machine-learned potential, ±0.1 kcal/mol)

[C-]#[N+]CSC and CF, C···C

distance (Å): energy (kcal/mol)
3.17: -2.5
3.37: -3.9
3.57: -4.2
3.77: -4.0
3.97: -3.6
4.27: -3.0
4.57: -2.4
5.07: -1.6
5.57: -1.1
6.57: -0.6
7.57: -0.3
9.57: -0.1

C=CC[P@@H]C and CBr, P···Br

3.52: -2.4
3.72: -3.4
3.92: -3.6
4.12: -3.5
4.32: -3.1
4.62: -2.5
4.92: -1.9
5.42: -1.2
5.92: -0.8
6.92: -0.3
7.92: -0.2
9.92: -0.1

N#CCC#N and c1cnc[nH]1, C···N

2.77: -4.7
2.97: -8.2
3.17: -9.0
3.37: -8.6
3.57: -7.7
3.87: -6.1
4.17: -4.8
4.67: -3.2
5.17: -2.2
6.17: -1.2
7.17: -0.7
9.17: -0.3